# Conformers of CSCOC(=O)[C@@H](N)C1CC1, computed (gas phase, atoms numbered as in the SMILES, hydrogens last, ±0.1 kcal/mol)

conformer: shape | relative energy (kcal/mol)
- 1: C1-S2-C3-O4 -70°; S2-C3-O4-C5 -83°; C3-O4-C5-O6 -6°; O4-C5-C7-N8 165°; C5-C7-N8-H18 32° | 0.00
- 2: C1-S2-C3-O4 -69°; S2-C3-O4-C5 -176°; C3-O4-C5-O6 -1°; O4-C5-C7-N8 148°; C5-C7-N8-H18 160° | 1.06
- 3: C1-S2-C3-O4 -70°; S2-C3-O4-C5 176°; C3-O4-C5-O6 -2°; O4-C5-C7-N8 144°; C5-C7-N8-H18 45° | 1.10
- 4: C1-S2-C3-O4 71°; S2-C3-O4-C5 -160°; C3-O4-C5-O6 -4°; O4-C5-C7-N8 155°; C5-C7-N8-H18 -60° | 1.19
- 5: C1-S2-C3-O4 69°; S2-C3-O4-C5 -176°; C3-O4-C5-O6 -3°; O4-C5-C7-N8 148°; C5-C7-N8-H18 57° | 1.41